## Calculated bonds broken and formed (isolated molecules, 298.15 K, bond dissociation enthalpies in kJ/mol, ±2 kJ/mol)

NCC1CCCCC1C(N)=O + F (hydrogen fluoride) → NCC1CCCCC1F + NC=O (formamide); broken C-C in NCC1CCCCC1C(N)=O 371.2, F-H in F (hydrogen fluoride) 570.3; formed C-F in NCC1CCCCC1F 483.2, C-H in NC=O (formamide) 392.6; ΔH 941.5 - 875.8 = 65.7 kJ/mol